## Bond lengths and angles, calculated (gas phase, atoms numbered as in the SMILES, hydrogens last)

### C[S@@](=O)CC(=O)C(=O)CS

bond	length (Å)
C1-S2	1.793
S2=O3	1.486
S2-C4	1.829
C4-C5	1.504
C5=O6	1.210
C5-C7	1.533
C7=O8	1.207
C7-C9	1.502
C9-S10	1.800

angle	value (degrees)
C1-S2-O3	106.4
C1-S2-C4	97.0
O3-S2-C4	105.1
S2-C4-C5	106.1
C4-C5-O6	123.4
C4-C5-C7	115.8
O6-C5-C7	120.8
C5-C7-O8	118.8
C5-C7-C9	115.5
O8-C7-C9	125.8
C7-C9-S10	114.1

### C[S@@](=O)CC(=O)C(=O)Cc1ccc(F)cc1

bond	length (Å)
C1-S2	1.793
S2=O3	1.488
S2-C4	1.828
C4-C5	1.506
C5=O6	1.210
C5-C7	1.530
C7=O8	1.208
C7-C9	1.509
C9-C10	1.499
C10:C11	1.391
C11:C12	1.392
C12:C13	1.381
C13-F14	1.345
C13:C15	1.384
C15:C16	1.388
C16:C10	1.396

angle	value (degrees)
C1-S2-O3	106.3
C1-S2-C4	96.9
O3-S2-C4	105.3
S2-C4-C5	106.1
C4-C5-O6	123.5
C4-C5-C7	115.2
O6-C5-C7	121.3
C5-C7-O8	118.4
C5-C7-C9	116.0
O8-C7-C9	125.6
C7-C9-C10	112.5
C9-C10-C11	121.5
C9-C10-C16	119.4
C11-C10-C16	119.1

### CSCC(=O)C(=O)CC(=O)O

bond	length (Å)
C1-S2	1.801
S2-C3	1.810
C3-C4	1.496
C4=O5	1.212
C4-C6	1.534
C6=O7	1.207
C6-C8	1.510
C8-C9	1.504
C9=O10	1.202
C9-O11	1.343

angle	value (degrees)
C1-S2-C3	99.6
S2-C3-C4	107.4
C3-C4-O5	124.2
C3-C4-C6	117.1
O5-C4-C6	118.7
C4-C6-O7	120.7
C4-C6-C8	115.9
O7-C6-C8	123.2
C6-C8-C9	112.0
C8-C9-O10	125.3
C8-C9-O11	111.3
O10-C9-O11	123.4